**Computed electron affinities of radicals (isolated molecules, 298.15 K, machine-learned potential, ±2 kJ/mol)**

radical	anion	electron affinity (kJ/mol)
COc1ccc([O])cn1	COc1ccc([O-])cn1	213
[CH2]C(=O)Oc1ccc(OC)nc1	[CH2-]C(=O)Oc1ccc(OC)nc1	219